Isomers, calculated (gas phase, 298.15 K):

**C16H17N3O4S (±1 kcal/mol)**

isomer: enthalpy above the lowest of these (kcal/mol)
COc1cc(C(=O)O[C@@H]2CCCSC2)ccc1Oc1ccnnn1: 0.0
CN(c1ccccc1)c1cnc(S(=O)(=O)[C@@]23CC[C@@H]2OCO3)cn1: 3.1
CO[C@@H]1C[C@@H](S(=O)(=O)c2ccccc2)[C@H](C(=O)c2cnnnc2)C1: 15.7

**C7H11BO4 (±0.5 kcal/mol)**

OC[C@@H](Cc1ccco1)B(O)O: 0.0
C=CCC(=O)CCC(=O)B(O)O: 5.6
O=C(CCC(=O)C1CC1)B(O)O: 6.9
O=C1[C@@H](B(O)O)CC[C@@H]1[C@@H]1CO1: 7.0
O=C(CC(=O)C1CCC1)B(O)O: 9.1

**C11H18 (±0.2 kcal/mol)**

CC/C=C/[C@@H]1C[C@@H]1C1CCC1: 0.0
CC/C=C/[C@@H]1C[C@H]1C1CCC1: 0.1
CC/C=C\[C@@H]1C[C@H]1C1CCC1: 0.9
CC/C=C\[C@@H]1C[C@@H]1C1CCC1: 1.3

**C14H15NO (±0.3 kcal/mol)**

C=C[C@@H](C)OC/C=C/c1ccc(C#N)cc1: 0.0
C=C[C@@H](C)OC/C=C\c1ccc(C#N)cc1: 1.6